Calculated bond strengths of O=C(O)Cc1ccon1 (gas phase, 298.15 K, ±2 kJ/mol)

bond: radicals formed | bond dissociation enthalpy (kJ/mol)
- C-O: O=[C]Cc1ccon1 + [OH] | 458.6
- C-C: O=[C]O + [CH2]c1ccon1 | 346.2
- C-C: [CH2]C(=O)O + [c]1ccon1 | 435.9
- O-H: [O]C(=O)Cc1ccon1 + [H] | 461.7
- C-H: O=C(O)[CH]c1ccon1 + [H] | 363.9
- C-H: O=C(O)Cc1[c]con1 + [H] | 510.4
- C-H: O=C(O)Cc1c[c]on1 + [H] | 497.0